**Calculated electron affinities of radicals (gas phase, 298.15 K, ±2 kJ/mol)**

| radical | anion | electron affinity (kJ/mol) |
| --- | --- | --- |
| [NH]C(=O)c1cc(F)no1 | [NH-]C(=O)c1cc(F)no1 | 352.3 |
| C[C](Br)C(=O)O | C[C-](Br)C(=O)O | 195.1 |
| CC(Br)C([O])=O | CC(Br)C(=O)[O-] | 368.0 |
| [O]C(=O)CCOC(=O)O | O=C([O-])CCOC(=O)O | 359.4 |
| O=C(O)[CH]COC(=O)O | O=C(O)[CH-]COC(=O)O | 238.2 |
| [O]C(=O)OCCC(=O)O | O=C(O)CCOC(=O)[O-] | 430.8 |